## Calculated proton affinities (gas phase, 298.15 K, ±0.02 eV)

### [C-]#[N+]CCC(C)=O

{"ion_formed": "[C-]#[N+]CCC(C)=[OH+]", "atom": "O", "proton_affinity_ev": 8.267}

### CC(=O)NC(Br)CO

{"ion_formed": "CC(=[OH+])NC(Br)CO", "atom": "O", "proton_affinity_ev": 9.139}

### COC(CC(C)(C)C)=NCCC#N

{"ion_formed": "COC(CC(C)(C)C)=[NH+]CCC#N", "atom": "N", "proton_affinity_ev": 9.916}
{"ion_formed": "COC(CC(C)(C)C)=NCCC#[NH+]", "atom": "N", "proton_affinity_ev": 8.559}
{"ion_formed": "C[OH+]C(CC(C)(C)C)=NCCC#N", "atom": "O", "proton_affinity_ev": 8.236}

### CC(=O)CCC(=O)Cl

{"ion_formed": "CC(=[OH+])CCC(=O)Cl", "atom": "O", "proton_affinity_ev": 8.678}

### CP[Si](C)(C)C

{"ion_formed": "C[PH2+][Si](C)(C)C", "atom": "P", "proton_affinity_ev": 9.719}